Vibrations of NC/C=C\OCCF, C5H10FNO (computed, gas phase, harmonic)

Harmonic vibrations (cm^-1): 24, 49, 74, 111, 168, 252, 320, 330, 368, 498, 523, 677, 751, 855, 865, 922, 934, 938, 992, 1068, 1104, 1132, 1152, 1178, 1186, 1255, 1285, 1326, 1338, 1392, 1408, 1436, 1455, 1495, 1504, 1518, 1655, 1727, 3023, 3038, 3058, 3060, 3106, 3124, 3181, 3205, 3498, 3586
Zero-point energy: 4.162 eV
Entropy at 298.15 K (vibrations below 60 cm^-1 counted as 60): 403.6 J/(mol K)
Rotational constants (GHz): 5.659, 0.793, 0.746